# Reaction enthalpies from bond strengths (computed, isolated molecules, 298.15 K, bond dissociation enthalpies in kJ/mol, from a machine-learned potential, ±2 kJ/mol)

CP(C)CC(=O)C(=O)Cc1cccs1 + O → CP(C)CC(=O)O + O=CCc1cccs1: ΔH -14.1 kJ/mol
  broken: C-C in CP(C)CC(=O)C(=O)Cc1cccs1 320.3, O-H in O 496.4
  formed: C-O in CP(C)CC(=O)O 456.0, C-H in O=CCc1cccs1 374.8

C[Si](C)(C)CC(=O)C(=O)C[N+](=O)[O-] + O → C[Si](C)(C)CC(=O)O + O=CC[N+](=O)[O-]: ΔH -16.3 kJ/mol
  broken: C-C in C[Si](C)(C)CC(=O)C(=O)C[N+](=O)[O-] 321.0, O-H in O 496.4
  formed: C-O in C[Si](C)(C)CC(=O)O 455.2, C-H in O=CC[N+](=O)[O-] 378.5